Deprotonation enthalpies (computed, gas phase, 298.15 K, machine-learned potential, ±0.5 kcal/mol)

CC(=O)NCC(O)CO

ion formed: atom, deprotonation enthalpy (kcal/mol)
CC(=O)[N-]CC(O)CO: N, 347.3
CC(=O)NCC(O)C[O-]: O, 351.3
CC(=O)NCC([O-])CO: O, 358.3
[CH2-]C(=O)NCC(O)CO: C, 364.0

C=C(C)C1CNC1=O

C=C(C)C1C[N-]C1=O: N, 355.4
C=C(C)[C-]1CNC1=O: C, 359.4

CC=C=CB(O)O

CC=C=CB([O-])O: O, 356.8

COC1CCOC1=O

CO[C-]1CCOC1=O: C, 370.1